Bonds broken and formed, computed (isolated molecules, 298.15 K, bond dissociation enthalpies in kcal/mol, ±0.7 kcal/mol)

COC(=O)c1cccc(C=CCC(C)=O)c1 + chloromethane, CCl -> CC=CCC(C)=O + COC(=O)c1cccc(Cl)c1
Broken: C-C in COC(=O)c1cccc(C=CCC(C)=O)c1 117.1, C-Cl in chloromethane, CCl 83.6
Formed: C-C in CC=CCC(C)=O 101.5, C-Cl in COC(=O)c1cccc(Cl)c1 96.7
ΔH = 200.7 - 198.2 = 2.5 kcal/mol